Calculated positions (Å) and forces (eV/Å, ±0.009), distorted molecules. Atoms in the order of the SMILES, hydrogens last

**C=CCC1=C[C@H]1C1CC1**

Energy above the relaxed shape: 7.887 eV

21
positions, forces
C 2.034 -2.947 -0.213 -3.066 9.842 3.884
C 2.013 -1.838 -0.942 -2.547 3.646 6.090
C 1.490 -0.284 -0.202 2.043 -3.315 1.715
C 0.361 0.285 -0.872 -3.864 -1.815 -4.793
C -0.692 0.196 -1.865 8.585 6.403 13.231
C -0.492 1.439 -0.801 -9.934 -15.327 4.032
C -1.574 1.491 0.286 -3.910 4.667 -7.318
C -2.022 0.468 1.175 -2.481 -0.568 1.443
C -1.140 1.559 1.576 -2.506 5.407 6.976
H 1.535 -3.017 0.719 0.148 0.191 0.859
H 2.235 -3.682 -0.665 3.079 -10.640 -5.734
H 2.194 -1.573 -1.890 1.139 0.010 -3.470
H 1.185 -0.326 0.960 0.868 -0.500 -2.347
H 2.457 0.287 -0.210 -1.083 -0.001 -0.206
H -0.973 -0.248 -2.608 -3.309 -4.532 -8.188
H -0.109 2.156 -1.045 6.658 14.708 -4.841
H -2.639 2.209 -0.060 3.562 -1.649 0.857
H -3.100 0.345 1.551 2.032 0.496 -0.704
H -1.490 -0.354 1.068 1.697 -4.368 -0.452
H -1.781 2.341 2.226 1.636 -1.542 -1.223
H -0.144 1.733 1.865 1.252 -1.117 0.191

**C=C(CO/C=C/C#CC)c1ccc(N)cc1**

Energy above the relaxed shape: 1.714 eV

31
positions, forces
C -2.316 -1.809 1.676 2.267 2.644 -2.346
C -1.562 -0.832 0.972 -1.439 -3.835 2.779
C -0.066 -1.082 1.037 -0.292 2.528 -0.007
O 0.351 -1.110 -0.311 0.868 -0.187 -0.840
C 1.675 -1.258 -0.541 1.745 0.002 3.704
C 2.634 -1.378 0.483 -0.761 0.390 -0.945
C 4.049 -1.446 0.192 -1.864 -0.041 -0.073
C 5.209 -1.548 -0.101 1.651 -0.355 -0.114
C 6.655 -1.720 -0.377 -0.527 2.026 -2.047
C -2.180 0.311 0.301 3.890 -0.283 2.288
C -1.345 1.429 0.209 -1.243 2.324 -2.418
C -1.849 2.552 -0.501 -0.100 0.418 1.695
C -3.258 2.608 -0.824 4.866 0.520 -1.208
N -3.645 3.712 -1.525 -4.560 -1.101 -0.215
C -3.922 1.428 -0.751 -4.112 1.825 -0.846
C -3.457 0.356 -0.095 0.100 -0.276 -0.572
H -1.890 -2.713 2.065 0.206 -0.068 0.197
H -3.353 -1.671 1.680 -1.412 -0.092 0.322
H 0.497 -0.261 1.616 -0.753 -0.885 -0.891
H 0.148 -1.991 1.546 0.101 -0.909 0.255
H 2.014 -1.199 -1.545 -0.265 -0.070 -0.765
H 2.403 -1.351 1.572 -0.135 -0.119 -1.159
H 7.136 -2.240 0.406 0.429 -0.968 0.580
H 7.137 -0.675 -0.358 -0.600 -1.508 -0.387
H 6.792 -2.200 -1.421 0.032 0.740 1.883
H -0.315 1.506 0.491 0.277 -0.570 0.268
H -1.201 3.475 -0.642 -0.908 -1.283 0.141
H -4.496 3.566 -2.117 1.347 0.441 0.896
H -3.004 4.314 -1.912 1.689 1.146 -0.737
H -4.968 1.488 -1.150 0.879 -0.549 0.418
H -4.020 -0.498 -0.048 -1.378 -1.909 0.148

**C=C[C@H](Cl)OC/C=C/c1ccco1**

Energy above the relaxed shape: 0.412 eV

24
positions, forces
C -3.924 0.434 0.944 -0.083 0.345 0.207
C -3.494 -0.807 0.776 0.471 -0.172 -0.509
C -2.171 -1.101 0.130 -0.093 0.863 0.623
Cl -2.425 -1.833 -1.489 -0.133 -0.146 -0.432
O -1.488 -1.959 0.958 0.127 -0.268 0.171
C -0.137 -2.196 0.569 -0.047 -1.040 -1.787
C 0.678 -0.956 0.576 0.556 0.174 -0.628
C 1.211 -0.445 -0.555 0.056 -0.329 0.070
C 2.067 0.710 -0.632 0.228 1.034 -0.032
C 2.639 1.389 -1.701 -0.194 -0.214 3.545
C 3.342 2.465 -1.057 1.640 2.285 -4.874
C 3.144 2.451 0.222 -0.967 -1.099 3.452
O 2.354 1.365 0.550 0.070 -0.153 -0.469
H -4.863 0.624 1.425 -0.306 0.024 0.093
H -3.362 1.315 0.655 0.122 -0.203 -0.096
H -4.077 -1.668 1.077 0.033 0.026 0.016
H -1.597 -0.171 -0.051 -0.342 -0.468 -0.034
H 0.234 -2.946 1.268 -0.048 0.169 -0.018
H -0.128 -2.672 -0.495 0.008 0.768 1.723
H 0.878 -0.483 1.526 -0.058 0.120 0.089
H 1.062 -0.929 -1.520 -0.189 -0.028 0.269
H 2.585 1.116 -2.696 -0.025 -0.313 -1.679
H 3.911 3.285 -1.593 -0.727 -1.297 0.745
H 3.477 3.031 1.076 -0.098 -0.076 -0.447

**CN(C)[C@H](Cl)CO**

Energy above the relaxed shape: 0.687 eV

17
positions, forces
C -1.007 0.094 -1.134 -0.547 3.097 -1.366
N 0.276 -0.005 -0.514 -0.033 0.453 0.630
C 1.108 -0.894 -1.249 2.188 0.083 -1.917
C 0.271 -0.270 0.871 -3.367 -0.512 -1.264
Cl -0.696 -1.846 1.236 0.070 -0.085 0.162
C -0.388 0.771 1.721 -0.548 1.602 -3.022
O 0.312 1.998 1.520 -0.235 -0.103 -0.518
H -0.861 0.548 -2.160 -0.003 -0.856 0.839
H -1.515 -0.847 -1.227 -0.492 -0.387 0.186
H -1.598 0.930 -0.660 0.219 -1.352 -0.076
H 0.721 -1.894 -1.333 -0.605 -0.577 0.033
H 1.234 -0.518 -2.356 0.011 -0.517 2.230
H 2.103 -1.032 -0.736 -0.835 0.510 -0.726
H 1.206 -0.551 1.124 2.995 -0.482 1.282
H -1.481 0.859 1.488 0.910 -0.105 0.094
H -0.276 0.582 2.703 0.215 -1.054 3.251
H 0.502 2.003 0.572 0.056 0.282 0.180

**CCOC(F)(F)F**

Energy above the relaxed shape: 0.152 eV

12
positions, forces
C 1.614 0.761 0.272 -1.204 -0.166 3.373
C 0.127 0.525 0.287 -0.013 0.021 0.077
O -0.103 -0.730 -0.384 -0.002 -0.018 -0.009
C -1.383 -1.094 -0.482 0.005 0.000 -0.020
F -1.974 -1.237 0.712 0.004 -0.010 0.009
F -1.444 -2.253 -1.114 0.004 0.007 0.016
F -2.122 -0.209 -1.163 -0.006 0.009 -0.009
H 1.953 0.803 -0.667 1.277 0.169 -3.556
H 1.838 1.703 0.768 -0.021 -0.018 0.055
H 2.132 -0.040 0.795 -0.028 0.009 0.066
H -0.408 1.310 -0.247 0.003 -0.005 0.001
H -0.259 0.456 1.302 -0.018 0.001 -0.004

**COC[C@H](C#N)c1ccc(F)cc1**

Energy above the relaxed shape: 1.628 eV

23
positions, forces
C -2.121 0.102 2.455 -3.225 5.289 -1.614
O -1.666 0.361 1.125 -0.668 0.578 2.616
C -1.632 -0.823 0.507 2.709 -2.764 -1.392
C -1.015 -0.525 -0.838 0.742 -1.176 -2.986
C -1.099 -1.769 -1.741 0.278 7.699 5.833
N -1.030 -2.663 -2.376 0.249 -6.547 -4.646
C 0.416 0.075 -0.871 -0.615 -1.281 0.872
C 0.582 1.451 -0.637 -3.131 0.207 -0.139
C 1.826 1.979 -0.461 -1.254 0.094 -0.369
C 2.849 1.117 -0.601 4.724 2.085 0.578
F 4.160 1.689 -0.538 -1.876 -0.697 0.011
C 2.816 -0.200 -0.762 -0.351 -4.088 -1.334
C 1.515 -0.784 -0.929 1.118 1.857 0.524
H -1.599 -0.463 3.089 2.852 -2.312 1.797
H -2.281 1.125 2.883 0.559 -0.849 -0.028
H -3.131 -0.254 2.435 -0.656 -0.711 -0.309
H -2.567 -1.369 0.344 -0.312 0.358 0.343
H -0.896 -1.554 1.038 -1.184 0.875 -0.636
H -1.590 0.181 -1.418 -0.724 0.438 0.304
H -0.388 2.089 -0.602 1.996 -1.047 0.083
H 1.961 3.001 -0.289 0.394 1.233 0.187
H 3.749 -0.848 -0.907 -1.483 1.325 0.429
H 1.414 -1.833 -1.073 -0.142 -0.564 -0.125